Enthalpies of isomers of C14H15NO, computed (isolated molecules, 298.15 K, ±0.011 eV):

isomer,enthalpy above the lowest of these (eV)
CC(=O)N/C=C/C=C/C=C/c1ccccc1,0.000
CC(=O)N/C=C/C=C\C=C\c1ccccc1,0.009
CC(=O)N/C=C/C=C/C=C\c1ccccc1,0.050
CC(=O)N/C=C/C=C\C=C/c1ccccc1,0.114